Distorted molecules, calculated positions (pm) and forces (nN, ±0.014). Atoms in the order of the SMILES, hydrogens last

## C[S@](=O)CO/C=C/CC(=O)O

Energy above the relaxed shape: 601 zJ

atom x y z Fx Fy Fz
C1 299.0 148.7 -155.1 8.312 6.138 8.924
S2 194.5 168.9 -16.4 -5.811 2.449 -2.283
O3 248.1 249.9 90.2 2.707 2.278 1.982
C4 196.5 13.6 51.1 -2.954 -6.232 -0.578
O5 129.4 -84.1 -34.7 14.520 0.096 -1.780
C6 10.0 -98.3 -58.8 -9.676 -6.227 -2.537
C7 -83.8 -48.2 16.5 -7.434 6.938 0.328
C8 -243.0 -61.9 -12.5 8.965 -1.877 0.420
C9 -298.8 -77.5 119.4 -3.455 -9.206 6.662
O10 -251.8 -89.4 233.8 -0.410 3.233 -4.529
O11 -424.0 -143.8 103.0 1.398 2.874 -2.166
H12 401.6 122.7 -105.1 -2.390 0.548 -2.377
H13 303.4 244.6 -203.3 0.198 0.611 -0.281
H14 263.0 81.5 -212.2 -3.784 -7.880 -6.409
H15 293.9 -25.1 71.8 1.175 -0.371 -0.216
H16 135.0 -1.3 136.5 -0.266 2.043 2.274
H17 -21.3 -192.9 -127.2 1.879 3.684 1.912
H18 -66.1 45.6 72.5 0.559 -1.426 0.130
H19 -298.0 14.8 -57.1 -0.259 2.147 -2.228
H20 -229.1 -153.6 -74.0 -2.769 0.505 0.905
H21 -464.1 -147.6 188.2 -0.506 -0.322 1.849

## C[C@H]1CC[C@@H]1C(N)=O

Energy above the relaxed shape: 43 zJ

atom x y z Fx Fy Fz
C1 -140.1 32.6 147.3 -4.577 -1.209 0.666
C2 -10.7 50.3 80.9 0.952 1.975 -1.318
C3 118.4 -1.7 145.3 -0.794 0.713 1.927
C4 165.6 -38.2 8.9 2.316 -1.246 -2.938
C5 22.5 -36.1 -45.1 -0.840 0.298 1.328
C6 -7.1 29.2 -175.4 1.390 -0.319 -0.069
N7 -98.0 -31.2 -253.3 -2.155 -3.645 0.772
O8 50.8 129.5 -210.4 0.372 1.417 -0.304
H9 -158.5 -74.4 175.3 0.384 1.160 -0.490
H10 -229.0 62.2 80.9 2.064 -0.509 1.298
H11 -152.5 88.1 241.8 0.438 0.026 -0.664
H12 3.2 157.0 50.1 0.013 -1.197 0.383
H13 96.4 -90.1 205.5 0.091 0.016 0.017
H14 174.8 69.5 205.8 0.100 -0.236 -0.186
H15 220.6 -132.8 -3.7 -0.278 0.493 0.129
H16 221.9 39.8 -43.4 -0.092 0.017 0.548
H17 -25.4 -132.5 -37.7 -0.282 -0.670 0.184
H18 -117.8 1.8 -344.3 0.033 0.810 -1.034
H19 -135.3 -125.0 -230.2 0.863 2.104 -0.249